# Reaction enthalpies from bond strengths, calculated (gas phase, 298.15 K, bond dissociation enthalpies in kJ/mol, from a machine-learned potential, ±2 kJ/mol)

c1ccc(CC2CCOC2)cc1 + hydrogen, [H][H] → toluene, Cc1ccccc1 + tetrahydrofuran, C1CCOC1; broken C-C in c1ccc(CC2CCOC2)cc1 316, H-H in hydrogen, [H][H] 435; formed C-H in toluene, Cc1ccccc1 375, C-H in tetrahydrofuran, C1CCOC1 409; ΔH 751 - 784 = -33 kJ/mol